Calculated tautomeric equilibria (gas phase, 298.15 K, ±2 kJ/mol):

tautomer A	tautomer B	ΔH (A to B) (kJ/mol)	ΔG (A to B) (kJ/mol)
OC(=CCl)Nc1cccc(Cl)c1	O=C(CCl)Nc1cccc(Cl)c1	-95	-96
OC(CCl)=Nc1cccc(Cl)c1	O=C(CCl)Nc1cccc(Cl)c1	-54	-56
O=C1C=CCC(NC(O)=CCl)=C1	O=C(CCl)Nc1cccc(O)c1	-155	-153
O=C1C=CCC(N=C(O)CCl)=C1	O=C(CCl)Nc1cccc(O)c1	-119	-118
O=C1C=CC=C(N=C(O)CCl)C1	O=C(CCl)Nc1cccc(O)c1	-128	-126
O=C(CCl)N=C1C=C(O)C=CC1	O=C(CCl)Nc1cccc(O)c1	-126	-123
O=[N+]([O-])c1cccc(NC(O)=CCl)c1	O=C(CCl)Nc1cccc([N+](=O)[O-])c1	-96	-97
O=[N+]([O-])c1cccc(N=C(O)CCl)c1	O=C(CCl)Nc1cccc([N+](=O)[O-])c1	-55	-57
OC(=CF)Nc1cccc(-c2ccccc2)c1	O=C(CF)Nc1cccc(-c2ccccc2)c1	-116	-115
OC(CF)=Nc1cccc(-c2ccccc2)c1	O=C(CF)Nc1cccc(-c2ccccc2)c1	-62	-61